Calculated bond lengths and angles of C=C(/C=N\O)c1ccc(CCCc2nnsc2F)c(/C=N\O)c1 (gas phase, atoms numbered as in the SMILES, hydrogens last):

bond: length (Å)
- C1=C2: 1.343
- C2-C3: 1.479
- C3=N4: 1.281
- N4-O5: 1.391
- C2-C6: 1.481
- C6:C7: 1.397
- C7:C8: 1.387
- C8:C9: 1.396
- C9-C10: 1.507
- C10-C11: 1.530
- C11-C12: 1.532
- C12-C13: 1.496
- C13:N14: 1.364
- N14:N15: 1.291
- N15:S16: 1.684
- S16:C17: 1.691
- C17-F18: 1.324
- C9:C19: 1.400
- C19-C20: 1.482
- C20=N21: 1.278
- N21-O22: 1.402
- C19:C23: 1.393
- C23:C6: 1.392
- C17:C13: 1.368
- C1-H24: 1.081
- C1-H25: 1.080
- C3-H26: 1.083
- O5-H27: 0.962
- C7-H28: 1.082
- C8-H29: 1.083
- C10-H30: 1.088
- C10-H31: 1.092
- C11-H32: 1.091
- C11-H33: 1.091
- C12-H34: 1.091
- C12-H35: 1.092
- C20-H36: 1.084
- O22-H37: 0.960
- C23-H38: 1.082

angle: value (degrees)
- C1-C2-C3: 116.9
- C1-C2-C6: 121.5
- C3-C2-C6: 121.4
- C2-C3-N4: 129.9
- C3-N4-O5: 112.1
- C2-C6-C7: 121.3
- C2-C6-C23: 120.7
- C7-C6-C23: 118.0
- C6-C7-C8: 120.5
- C7-C8-C9: 121.7
- C8-C9-C10: 119.5
- C8-C9-C19: 117.8
- C10-C9-C19: 122.7
- C9-C10-C11: 114.5